Heats of reaction, calculated (isolated molecules, 298.15 K, from a machine-learned potential, ±0.8 kcal/mol)

reaction                                                                                                              heat of reaction (kcal/mol)  ΔG (kcal/mol)
N#CC(O)(CO)C1CO1 -> N#CC(=CO)C1CO1 + water, O                                                                         0.7                          -10.6
N#CC(O)(CO)C1CO1 + chlorine, ClCl -> N#CC(O)(CO)C1(Cl)CO1 + hydrogen chloride, Cl                                     -29.0                        -28.3
N#CC(O)(CO)C1CO1 + water, O -> NC(=O)C(O)(CO)C1CO1                                                                    -25.3                        -13.4
N#CC(O)(CO)C1CO1 + chlorine, ClCl -> N#CC(O)(CO)C1OC1Cl + hydrogen chloride, Cl                                       -27.9                        -27.3
N#CC(O)(CO)C1CO1 + methane, C -> acetonitrile, CC#N + OCC(O)C1CO1                                                     -0.7                         -1.8
N#CC(O)(CO)C1CO1 -> N#CC(O)(C=O)C1CO1 + hydrogen, [H][H]                                                              22.5                         13.5
N#CC(O)(CO)C1CO1 + methane, C -> hydrogen cyanide, C#N + CC(O)(CO)C1CO1                                               2.1                          2.1
N#CC(O)(CO)C1CO1 + water, O -> N#CC(O)(CO)C(O)CO                                                                      -23.1                        -12.7
N#CC(O)(COC(F)(F)F)C(N)=O + chlorine, ClCl -> N#CC(O)(C(N)=O)C(Cl)OC(F)(F)F + hydrogen chloride, Cl                   -26.5                        -25.5
N#CC(O)(COC(F)(F)F)C(N)=O + water, O -> NC(=O)C(O)(COC(F)(F)F)C(N)=O                                                  -28.9                        -16.7
N#CC(O)(COC(F)(F)F)C(N)=O + methane, C -> acetamide, CC(N)=O + N#CC(O)COC(F)(F)F                                      5.4                          1.3
N#CC(O)(COC(F)(F)F)C(N)=O -> N#CC(=COC(F)(F)F)C(N)=O + water, O                                                       6.1                          -5.8
N#CC(O)(COC(F)(F)F)C(N)=O + methane, C -> CC(O)(C#N)C(N)=O + COC(F)(F)F                                               1.7                          -1.0
N#CC(O)(COC(F)(F)F)C(N)=O + water, O -> ammonia, N + N#CC(O)(COC(F)(F)F)C(=O)O                                        5.7                          5.6
N#CC(O)(CS)C1CCC1 + chlorine, ClCl -> N#CC(O)(C(S)Cl)C1CCC1 + hydrogen chloride, Cl                                   -25.9                        -25.1
N#CC(O)(CS)C1CCC1 -> N#CC(=CS)C1CCC1 + water, O                                                                       8.4                          -3.7
N#CC(O)(CS)C1CCC1 + methane, C -> CCS + N#CC(O)C1CCC1                                                                 9.3                          6.3
N#CC(O)(CS)C1CCC1 + hydrogen, [H][H] -> CCC(C)C(O)(C#N)CS                                                             -32.5                        -24.8
N#CC(O)(CS)C1CCC1 + methane, C -> acetonitrile, CC#N + OC(CS)C1CCC1                                                   2.3                          0.5
N#CC(O)(CS)C1CCC1 -> N#CC(CS)=C1CCC1 + water, O                                                                       9.0                          -3.5
N#CC(O)(CS)C1CCC1 + water, O -> NC(=O)C(O)(CS)C1CCC1                                                                  -21.5                        -9.5
N#CC(O)(CS)C1CCC1 + hydrogen, [H][H] -> CCCCC(O)(C#N)CS                                                               -33.0                        -25.8
N#CC(O)(CS)CCO + water, O -> NC(=O)C(O)(CS)CCO                                                                        -21.7                        -9.7
N#CC(O)(CS)CCO + chlorine, ClCl -> N#CC(O)(CS)C(Cl)CO + hydrogen chloride, Cl                                         -27.7                        -27.0
N#CC(O)(CS)CCO -> C=CC(O)(C#N)CS + water, O                                                                           13.3                         1.7
N#CC(O)(CS)CCO + methane, C -> CC(O)(C#N)CS + ethanol, CCO                                                            3.4                          0.9
N#CC(O)(CS)CCO -> N#CC(O)(CS)CC=O + hydrogen, [H][H]                                                                  19.2                         10.4
N#CC(O)(CS)CCO + chlorine, ClCl -> N#CC(O)(CCO)C(S)Cl + hydrogen chloride, Cl                                         -24.8                        -24.2
N#CC(O)(CS)CCO + methane, C -> acetonitrile, CC#N + OCCC(O)CS                                                         2.0                          0.1
N#CC(O)(CS)CCO -> N#CC(=CS)CCO + water, O                                                                             8.7                          -3.8
N#CC(O)(Cc1ccc(F)cc1)C(F)F + chlorine, ClCl -> N#CC(O)(Cc1ccc(F)c(Cl)c1)C(F)F + hydrogen chloride, Cl                 -26.2                        -25.3
N#CC(O)(Cc1ccc(F)cc1)C(F)F + water, O -> NC(=O)C(O)(Cc1ccc(F)cc1)C(F)F                                                -25.0                        -12.8
N#CC(O)(Cc1ccc(F)cc1)C(F)F + methane, C -> CC(F)F + N#CC(O)Cc1ccc(F)cc1                                               0.3                          -2.3
N#CC(O)(Cc1ccc(F)cc1)C(F)F -> N#CC(=Cc1ccc(F)cc1)C(F)F + water, O                                                     6.7                          -5.0
N#CC(O)(Cc1ccc(F)cc1)C(F)F + methane, C -> CC(O)(C#N)Cc1ccc(F)cc1 + FCF                                               2.6                          0.7
N#CC(O)(Cc1ccc(F)cc1)C(F)F + nitric acid, O[N+](=O)[O-] -> N#CC(O)(Cc1ccc(F)c([N+](=O)[O-])c1)C(F)F + water, O        -22.3                        -20.8
N#CC(O)(Cc1ccc(F)cc1)C(F)F + chlorine, ClCl -> N#CC(O)(C(F)F)C(Cl)c1ccc(F)cc1 + hydrogen chloride, Cl                 -25.5                        -24.7
N#CC(O)(Cc1ccc(F)cc1)C(F)F -> N#CC(Cc1ccc(F)cc1)=C(F)F + water, O                                                     12.9                         1.3
N#CC(O)(Cc1ccc(F)cc1)c1cccs1 + water, O -> NC(=O)C(O)(Cc1ccc(F)cc1)c1cccs1                                            -23.1                        -11.4
N#CC(O)(Cc1ccc(F)cc1)c1cccs1 + nitric acid, O[N+](=O)[O-] -> N#CC(O)(Cc1ccc(F)c([N+](=O)[O-])c1)c1cccs1 + water, O    -23.6                        -21.9
N#CC(O)(Cc1ccc(F)cc1)c1cccs1 + chlorine, ClCl -> N#CC(O)(c1cccs1)C(Cl)c1ccc(F)cc1 + hydrogen chloride, Cl             -27.7                        -26.7
N#CC(O)(Cc1ccc(F)cc1)c1cccs1 + chlorine, ClCl -> N#CC(O)(Cc1ccc(F)cc1)c1sccc1Cl + hydrogen chloride, Cl               -26.1                        -25.2
N#CC(O)(Cc1ccc(F)cc1)c1cccs1 + methane, C -> hydrogen cyanide, C#N + CC(O)(Cc1ccc(F)cc1)c1cccs1                       3.7                          3.6
N#CC(O)(Cc1ccc(F)cc1)c1cccs1 + nitric acid, O[N+](=O)[O-] -> N#CC(O)(Cc1ccc(F)cc1)c1cc([N+](=O)[O-])cs1 + water, O    -27.3                        -25.6
N#CC(O)(Cc1ccc(F)cc1)c1cccs1 + chlorine, ClCl -> N#CC(O)(Cc1ccc(F)cc1Cl)c1cccs1 + hydrogen chloride, Cl               -28.0                        -27.0
N#CC(O)(Cc1ccc(F)cc1)c1cccs1 + methane, C -> CC(O)(C#N)c1cccs1 + Cc1ccc(F)cc1                                         4.0                          0.5
N#CC(O)(Cc1ccc(N)cc1)C(F)(F)F + chlorine, ClCl -> N#CC(O)(Cc1ccc(N)cc1Cl)C(F)(F)F + hydrogen chloride, Cl             -28.4                        -27.6
N#CC(O)(Cc1ccc(N)cc1)C(F)(F)F -> N#CC(=Cc1ccc(N)cc1)C(F)(F)F + water, O                                               4.1                          -7.6
N#CC(O)(Cc1ccc(N)cc1)C(F)(F)F + nitric acid, O[N+](=O)[O-] -> N#CC(O)(Cc1ccc(N)cc1[N+](=O)[O-])C(F)(F)F + water, O    -29.1                        -26.7
N#CC(O)(Cc1ccc(N)cc1)C(F)(F)F + nitric acid, O[N+](=O)[O-] -> N#CC(O)(Cc1ccc(N)c([N+](=O)[O-])c1)C(F)(F)F + water, O  -31.1                        -29.3
N#CC(O)(Cc1ccc(N)cc1)C(F)(F)F + chlorine, ClCl -> N#CC(O)(Cc1ccc(N)c(Cl)c1)C(F)(F)F + hydrogen chloride, Cl           -29.6                        -28.9
N#CC(O)(Cc1ccc(N)cc1)C(F)(F)F + chlorine, ClCl -> N#CC(O)(C(Cl)c1ccc(N)cc1)C(F)(F)F + hydrogen chloride, Cl           -24.8                        -23.8
N#CC(O)(Cc1ccc(N)cc1)C(F)(F)F + water, O -> NC(=O)C(O)(Cc1ccc(N)cc1)C(F)(F)F                                          -24.5                        -12.5
N#CC(O)(Cc1ccc(N)cc1)C(F)(F)F + methane, C -> CC(O)(C#N)C(F)(F)F + Cc1ccc(N)cc1                                       3.8                          0.4
N#CC(O)(Cc1ccc(N)cc1)C1CCC1 + water, O -> NC(=O)C(O)(Cc1ccc(N)cc1)C1CCC1                                              -22.3                        -10.6
N#CC(O)(Cc1ccc(N)cc1)C1CCC1 + chlorine, ClCl -> N#CC(O)(Cc1ccc(N)c(Cl)c1)C1CCC1 + hydrogen chloride, Cl               -30.1                        -29.2
N#CC(O)(Cc1ccc(N)cc1)C1CCC1 + hydrogen, [H][H] -> CCC(C)C(O)(C#N)Cc1ccc(N)cc1                                         -33.8                        -26.3
N#CC(O)(Cc1ccc(N)cc1)C1CCC1 + methane, C -> CCc1ccc(N)cc1 + N#CC(O)C1CCC1                                             10.1                         6.7
N#CC(O)(Cc1ccc(N)cc1)C1CCC1 -> N#CC(=Cc1ccc(N)cc1)C1CCC1 + water, O                                                   5.8                          -5.7
N#CC(O)(Cc1ccc(N)cc1)C1CCC1 + nitric acid, O[N+](=O)[O-] -> N#CC(O)(Cc1ccc(N)c([N+](=O)[O-])c1)C1CCC1 + water, O      -31.9                        -30.1
N#CC(O)(Cc1ccc(N)cc1)C1CCC1 + chlorine, ClCl -> N#CC(O)(C1CCC1)C(Cl)c1ccc(N)cc1 + hydrogen chloride, Cl               -28.5                        -27.4
N#CC(O)(Cc1ccc(N)cc1)C1CCC1 + chlorine, ClCl -> N#CC(O)(Cc1ccc(N)cc1Cl)C1CCC1 + hydrogen chloride, Cl                 -28.9                        -28.1